Reaction energies, calculated (gas phase, 298.15 K, ±2 to 5 kJ/mol)

| reaction | type | heat of reaction (kJ/mol) |
| --- | --- | --- |
| N#CCC1CNC1=O + water (O) -> NC(=O)CC1CNC1=O | addition of water to the C≡N bond | -86.6 |
| CC(=O)CN(C)C(=O)CBr + ammonia (N) -> CC(=O)CN(C)C(=O)CN + hydrogen bromide (Br) | exchange of bromine for amino | 8.8 |
| Cc1cnnc(N=C(C(N)=O)c2cc(C(F)(F)F)ccc2C=O)c1 + hydrogen ([H][H]) -> Cc1cnnc(N=C(C(N)=O)c2cc(C(F)(F)F)ccc2CO)c1 | hydrogenation of the C=O bond | -85.2 |
| CCc1ccc(O)nn1 + chlorine (ClCl) -> CCc1nnc(O)cc1Cl + hydrogen chloride (Cl) | chlorination of the aromatic ring | -119.9 |
| COC1CCC(c2ccc(N)cc2)CC1 + nitric acid (O[N+](=O)[O-]) -> COC1CCC(c2ccc(N)c([N+](=O)[O-])c2)CC1 + water (O) | nitration of the aromatic ring with nitric acid | -137.6 |
| CC(=O)Nc1c[nH]c(C)n1 + methane (C) -> ethane (CC) + Cc1nc(NC=O)c[nH]1 | exchange of groups with methane | 36.5 |
| C=Cc1cc(C(=O)O)c(-c2ccccc2)o1 + water (O) -> O=C(O)c1cc(CCO)oc1-c1ccccc1 | addition of water to the C=C bond | -26.0 |
| CCOC(=O)c1cccc(CO)c1 + nitric acid (O[N+](=O)[O-]) -> CCOC(=O)c1cc(CO)ccc1[N+](=O)[O-] + water (O) | nitration of the aromatic ring with nitric acid | -100.5 |
| N#CCCC1CC1 + methane (C) -> acetonitrile (CC#N) + ethylcyclopropane (CCC1CC1) | exchange of groups with methane | 10.8 |
| CCN1CCC(SC)CC1=O + methane (C) -> ethane (CC) + CSC1CCN(C)C(=O)C1 | exchange of groups with methane | 18.4 |
| CC(=O)OC(NC(=O)c1ccccc1)C(=O)O + chlorine (ClCl) -> CC(=O)OC(Cl)(NC(=O)c1ccccc1)C(=O)O + hydrogen chloride (Cl) | chlorination of a saturated carbon | -85.8 |
| C=CC1NCCC1O + 1,3-butadiene (C=CC=C) -> OC1CCNC1C1CC=CCC1 | Diels-Alder reaction with 1,3-butadiene | -162.3 |